Enthalpies of isomers, computed (isolated molecules, 298.15 K, machine-learned potential, ±0.017 eV):

**C8H14O2**

| isomer | enthalpy above the lowest of these (eV) |
| --- | --- |
| C=CCCOCOCC=C | 1.456 |
| C#C[C@H](O)[C@@H](O)CC(C)C | 1.161 |
| C=C[C@](O)(CC1CC1)OC | 1.082 |
| C=C(C)CO/C=C/CCO | 1.003 |
| CCCO/C=C/CC(C)=O | 0.257 |
| CC(C)CC(=O)/C=C/CO | 0.000 |

**C16H21BN2O4**

| isomer | enthalpy above the lowest of these (eV) |
| --- | --- |
| CCO[C@H]1[C@H](C#N)CCC[C@@H]1C(=O)N(B(O)O)c1ccccc1 | 0.208 |
| CCO[C@H]1[C@@H](C#N)CCC[C@H]1C(=O)N(B(O)O)c1ccccc1 | 0.127 |
| CCO[C@@H]1[C@H](C(=O)N(B(O)O)c2ccccc2)CCC[C@H]1C#N | 0.090 |
| CCO[C@H]1[C@H](C(=O)N(B(O)O)c2ccccc2)CCC[C@H]1C#N | 0.000 |